## Computed reaction enthalpies from bond strengths (isolated molecules, 298.15 K, bond dissociation enthalpies in kJ/mol, ±2 kJ/mol)

COC(=O)c1cnccc1C#N + [H][H] -> COC(=O)c1cccnc1 + C#N; broken C-C in COC(=O)c1cnccc1C#N 538.9, H-H in [H][H] 435.4; formed C-H in COC(=O)c1cccnc1 474.4, C-H in C#N 528.3; ΔH 974.3 - 1002.7 = -28.4 kJ/mol

COC(=O)c1cnccc1C(C)=O + C -> CC + COC(=O)c1cnccc1C=O; broken C-C in COC(=O)c1cnccc1C(C)=O 335.9, C-H in C 438.0; formed C-C in CC 376.5, C-H in COC(=O)c1cnccc1C=O 361.2; ΔH 773.9 - 737.7 = 36.2 kJ/mol